Computed proton affinities (gas phase, 298.15 K, from a machine-learned potential, ±0.02 eV):

**C=C(c1ccc(N)cc1)C1CO1**

{"ion_formed": "C=C(c1ccc([NH3+])cc1)C1CO1", "atom": "N", "proton_affinity_ev": 9.149}
{"ion_formed": "C=C(c1ccc(N)cc1)C1C[OH+]1", "atom": "O", "proton_affinity_ev": 8.790}

**CC(=O)NCC(N)O**

{"ion_formed": "CC(=O)NCC([NH3+])O", "atom": "N", "proton_affinity_ev": 9.781}
{"ion_formed": "CC(=[OH+])NCC(N)O", "atom": "O", "proton_affinity_ev": 9.462}

**CN1CCC(Cl)CC1**

{"ion_formed": "C[NH+]1CCC(Cl)CC1", "atom": "N", "proton_affinity_ev": 9.879}

**CC(C)CCN(C)c1coc(Cl)n1**

{"ion_formed": "CC(C)CC[NH+](C)c1coc(Cl)n1", "atom": "N", "proton_affinity_ev": 9.505}
{"ion_formed": "CC(C)CCN(C)c1coc(Cl)[nH+]1", "atom": "N", "proton_affinity_ev": 9.302}

**CC(=O)Nc1nc(C(F)(F)F)c[nH]1**

{"ion_formed": "CC(=O)Nc1[nH]cc(C(F)(F)F)[nH+]1", "atom": "N", "proton_affinity_ev": 9.386}
{"ion_formed": "CC(=[OH+])Nc1nc(C(F)(F)F)c[nH]1", "atom": "O", "proton_affinity_ev": 8.931}

**C=CC(CO)NC=CCl**

{"ion_formed": "C=CC(CO)[NH2+]C=CCl", "atom": "N", "proton_affinity_ev": 9.491}

**CC1CCCC(C(F)(F)F)O1**

{"ion_formed": "CC1CCCC(C(F)(F)F)[OH+]1", "atom": "O", "proton_affinity_ev": 8.307}

**C#CCNc1cccc(C(C)C)c1**

{"ion_formed": "C#CC[NH2+]c1cccc(C(C)C)c1", "atom": "N", "proton_affinity_ev": 9.534}

**Cc1ncccn1**

{"ion_formed": "Cc1nccc[nH+]1", "atom": "N", "proton_affinity_ev": 9.429}